## Computed vibrations (gas phase, harmonic)

### C=C[C@H](C)O/C=C/S(C)(=O)=O, C7H12O3S

Harmonic vibrations (cm^-1): 41, 56, 82, 107, 128, 196, 223, 233, 256, 276, 323, 328, 332, 374, 434, 505, 514, 529, 601, 696, 763, 792, 839, 887, 916, 954, 976, 986, 993, 1004, 1020, 1092, 1154, 1173, 1209, 1245, 1259, 1312, 1342, 1351, 1353, 1366, 1378, 1417, 1462, 1463, 1463, 1495, 1504, 1664, 1695, 3041, 3052, 3060, 3137, 3141, 3143, 3161, 3165, 3177, 3210, 3238, 3244
Zero-point energy: 116.6 kcal/mol
Entropy at 298.15 K (vibrations below 60 cm^-1 counted as 60): 465.0 J/(mol K)
Rotational constants (GHz): 1.858, 0.484, 0.432

### C=C[C@H](C)O/C=C\S(C)(=O)=O, C7H12O3S

Harmonic vibrations (cm^-1): 44, 63, 85, 105, 134, 207, 213, 237, 263, 268, 298, 334, 355, 412, 450, 500, 542, 595, 655, 677, 719, 744, 820, 866, 949, 956, 980, 982, 984, 1023, 1024, 1077, 1103, 1152, 1169, 1190, 1280, 1317, 1349, 1355, 1369, 1377, 1407, 1416, 1459, 1463, 1468, 1494, 1506, 1677, 1695, 3003, 3051, 3061, 3136, 3141, 3145, 3147, 3159, 3166, 3180, 3240, 3246
Zero-point energy: 116.5 kcal/mol
Entropy at 298.15 K (vibrations below 60 cm^-1 counted as 60): 461.0 J/(mol K)
Rotational constants (GHz): 1.887, 0.569, 0.529